# Calculated reaction enthalpies from bond strengths (isolated molecules, 298.15 K, bond dissociation enthalpies in kJ/mol, from a machine-learned potential, ±2 kJ/mol)

NC(Cc1cccs1)OC(F)(F)F + ammonia, N -> NCC(N)OC(F)(F)F + thiophene, c1ccsc1: ΔH 44 kJ/mol
  broken: C-C in NC(Cc1cccs1)OC(F)(F)F 459, N-H in ammonia, N 449
  formed: C-N in NCC(N)OC(F)(F)F 371, C-H in thiophene, c1ccsc1 493